**Bonds broken and formed, calculated (isolated molecules, 298.15 K, bond dissociation enthalpies in kcal/mol, ±0.5 kcal/mol)**

CNc1cc(N)on1 + ammonia, N → methylamine, CN + Nc1cc(N)on1
Broken: C-N in CNc1cc(N)on1 75.4, N-H in ammonia, N 107.2
Formed: C-N in methylamine, CN 84.2, N-H in Nc1cc(N)on1 93.9
ΔH = 182.6 - 178.1 = 4.5 kcal/mol

CC(CN(C)C)C1CC1 + hydrogen fluoride, F → CN(C)CC(F)C1CC1 + methane, C
Broken: C-C in CC(CN(C)C)C1CC1 86.3, F-H in hydrogen fluoride, F 136.3
Formed: C-F in CN(C)CC(F)C1CC1 111.5, C-H in methane, C 104.7
ΔH = 222.6 - 216.2 = 6.4 kcal/mol